Reaction enthalpies from bond strengths (computed, isolated molecules, 298.15 K, bond dissociation enthalpies in kJ/mol, machine-learned potential, ±2 kJ/mol)

OCC(COC(F)(F)F)C1CO1 + S → FC(F)(F)OCS + OCCC1CO1; broken C-C in OCC(COC(F)(F)F)C1CO1 371.0, S-H in S 380.5; formed C-S in FC(F)(F)OCS 307.3, C-H in OCCC1CO1 413.6; ΔH 751.5 - 720.9 = 30.6 kJ/mol

OCC(CS)c1ccc(C(F)(F)F)cc1 + C → Cc1ccc(C(F)(F)F)cc1 + OCCCS; broken C-C in OCC(CS)c1ccc(C(F)(F)F)cc1 422.5, C-H in C 438.0; formed C-C in Cc1ccc(C(F)(F)F)cc1 434.9, C-H in OCCCS 407.9; ΔH 860.5 - 842.8 = 17.7 kJ/mol